Bond dissociation enthalpies (computed, isolated molecules, 298.15 K, machine-learned potential, ±0.5 kcal/mol)

C=CC(C)(C)COC

bond	radicals formed	bond dissociation enthalpy (kcal/mol)
C-H	[CH]=CC(C)(C)COC + [H]	110.6
C-H	C=[C]C(C)(C)COC + [H]	107.7
C-H	[CH2]C(C)(C=C)COC + [H]	102.4
C-C	[CH]=C + COC[C](C)C	98.3
C-H	[CH2]OCC(C)(C)C=C + [H]	96.2
C-H	C=CC(C)(C)[CH]OC + [H]	95.6
C-O	[CH2]C(C)(C)C=C + C[O]	86.6
C-O	C=CC(C)(C)C[O] + [CH3]	83.1
C-C	C=C[C](C)COC + [CH3]	74.6
C-C	C=C[C](C)C + [CH2]OC	69.9

NCC1CCOC1=O

bond	radicals formed	bond dissociation enthalpy (kcal/mol)
N-H	[NH]CC1CCOC1=O + [H]	100.9
C-H	NCC1[CH]COC1=O + [H]	99.9
C-H	NCC1C[CH]OC1=O + [H]	97.3
C-H	NC[C]1CCOC1=O + [H]	93.8
C-H	N[CH]C1CCOC1=O + [H]	91.6
C-N	[NH2] + [CH2]C1CCOC1=O	87.8
C-C	[CH2]N + O=C1[CH]CCO1	79.5

C=Cc1cccc(C)c1

bond	radicals formed	bond dissociation enthalpy (kcal/mol)
C-C	[CH]=C + Cc1c[c]ccc1	115.6
C-H	C=Cc1cc[c]c(C)c1 + [H]	112.8
C-H	C=Cc1[c]ccc(C)c1 + [H]	112.4
C-H	C=Cc1c[c]cc(C)c1 + [H]	112.4
C-H	C=Cc1[c]c(C)ccc1 + [H]	112.0
C-H	[CH]=Cc1cccc(C)c1 + [H]	110.9
C-C	C=Cc1c[c]ccc1 + [CH3]	103.1
C-H	C=[C]c1cccc(C)c1 + [H]	103.1
C-H	[CH2]c1cccc(C=C)c1 + [H]	89.5

COc1cccnc1N

bond	radicals formed	bond dissociation enthalpy (kcal/mol)
C-H	COc1c[c]cnc1N + [H]	114.0
C-H	COc1[c]ccnc1N + [H]	112.4
C-H	COc1cc[c]nc1N + [H]	108.8
C-N	COc1[c]nccc1 + [NH2]	103.9
C-O	C[O] + Nc1[c]cccn1	101.9
C-H	[CH2]Oc1cccnc1N + [H]	97.9
N-H	COc1cccnc1[NH] + [H]	95.7
C-O	[CH3] + Nc1ncccc1[O]	55.8

COc1cc(C)n[nH]1

bond	radicals formed	bond dissociation enthalpy (kcal/mol)
C-H	COc1[c]c(C)n[nH]1 + [H]	120.5
C-C	COc1c[c]n[nH]1 + [CH3]	108.8
C-O	C[O] + Cc1c[c][nH]n1	107.0
C-H	[CH2]Oc1cc(C)n[nH]1 + [H]	98.9
N-H	COC1=CC(C)=N[N]1 + [H]	94.0
C-H	[CH2]c1cc(OC)[nH]n1 + [H]	91.6
C-O	[CH3] + Cc1cc([O])[nH]n1	54.3